Heats of reaction (computed, isolated molecules, 298.15 K, ±2 kJ/mol)

reaction,heat of reaction (kJ/mol)
OC(F)CCF + methane (C) -> CCCF + OCF,37
OC(F)CCF -> FC=CCF + water (O),90
OC(F)CCF -> O=C(F)CCF + hydrogen ([H][H]),41
OC(F)CCF + chlorine (ClCl) -> OC(F)(Cl)CCF + hydrogen chloride (Cl),-129
OC(F)CCF + chlorine (ClCl) -> OC(F)CC(F)Cl + hydrogen chloride (Cl),-126
OC(F)CCF + methane (C) -> CCC(O)F + fluoromethane (CF),25
OC(F)Cc1ccco1 -> O=C(F)Cc1ccco1 + hydrogen ([H][H]),44
OC(F)Cc1ccco1 + methane (C) -> CC(O)F + 2-methylfuran (Cc1ccco1),7
OC(F)Cc1ccco1 + nitric acid (O[N+](=O)[O-]) -> O=[N+]([O-])c1ccc(CC(O)F)o1 + water (O),-106
OC(F)Cc1ccco1 + chlorine (ClCl) -> OC(F)(Cl)Cc1ccco1 + hydrogen chloride (Cl),-129
OC(F)Cc1ccco1 + chlorine (ClCl) -> OC(F)C(Cl)c1ccco1 + hydrogen chloride (Cl),-112
OC(F)Cc1ccco1 + methane (C) -> 2-ethylfuran (CCc1ccco1) + OCF,37
OC(F)Cc1ccco1 -> FC=Cc1ccco1 + water (O),72
OC(F)Cc1ccco1 + nitric acid (O[N+](=O)[O-]) -> O=[N+]([O-])c1coc(CC(O)F)c1 + water (O),-111
OC(O)CC(F)(F)F + methane (C) -> CCC(F)(F)F + OCO,19
OC(O)CC(F)(F)F + chlorine (ClCl) -> OC(O)(Cl)CC(F)(F)F + hydrogen chloride (Cl),-124
OC(O)CC(F)(F)F + methane (C) -> CC(F)(F)F + CC(O)O,-6
OC(O)CC(F)(F)F -> O=C(O)CC(F)(F)F + hydrogen ([H][H]),17
OC(O)CC(F)(F)F + chlorine (ClCl) -> OC(O)C(Cl)C(F)(F)F + hydrogen chloride (Cl),-102
OC(O)CC(F)(F)F -> OC=CC(F)(F)F + water (O),64
OC(O)CCF + methane (C) -> CCCF + OCO,36
OC(O)CCF + chlorine (ClCl) -> OC(O)CC(F)Cl + hydrogen chloride (Cl),-128
OC(O)CCF + methane (C) -> CCC(O)O + fluoromethane (CF),28
OC(O)CCF -> O=C(O)CCF + hydrogen ([H][H]),14
OC(O)CCF + chlorine (ClCl) -> OC(O)(Cl)CCF + hydrogen chloride (Cl),-143
OC(O)CCF -> OC=CCF + water (O),69